Computed conformers (isolated molecules, atoms numbered as in the SMILES, hydrogens last, machine-learned potential, ±0.4 kJ/mol)

**CC(=O)N1[C@@H](C)c2n[nH]cc2C[C@@](N)(C(F)F)S[C@H]1F**

conformer	shape	relative energy (kJ/mol)
1	C1-C2-N4-C5 -175°; C12-C13-N14-H32 54°; C12-C13-C15-F16 -60°	0.00
2	C1-C2-N4-C5 -10°; C12-C13-N14-H32 -177°; C12-C13-C15-F16 -176°	2.57
3	C1-C2-N4-C5 -9°; C12-C13-N14-H32 -173°; C12-C13-C15-F16 67°	6.66
4	C1-C2-N4-C5 -175°; C12-C13-N14-H32 174°; C12-C13-C15-F16 -60°	8.54
5	C1-C2-N4-C5 -9°; C12-C13-N14-H32 -53°; C12-C13-C15-F16 56°; hydrogen bond N14-H···O3 2.27 Å	13.14

**CS[C@H]1C(=O)NC(=O)[C@H]1C1CCC1**

conformer	shape	relative energy (kJ/mol)
1	C1-S2-C3-C4 68°; C7-C9-C10-C11 -173°	0.00
2	C1-S2-C3-C4 69°; C7-C9-C10-C11 40°	2.62
3	C1-S2-C3-C4 68°; C7-C9-C10-C11 -76°	3.18
4	C1-S2-C3-C4 -49°; C7-C9-C10-C11 -67°	5.97
5	C1-S2-C3-C4 -45°; C7-C9-C10-C11 -68°	8.69